Conformers, calculated (isolated molecules, atoms numbered as in the SMILES, hydrogens last, ±0.004 eV)

**O=C[SiH2]CCC(=O)O**

conformer: shape, relative energy (eV)
- 1: O1-C2-Si3-C4 -34°; C2-Si3-C4-C5 -27°; Si3-C4-C5-C6 -49°; C4-C5-C6-O7 21°; C5-C6-O8-H16 -177°, 0.000
- 2: O1-C2-Si3-C4 -49°; C2-Si3-C4-C5 -95°; Si3-C4-C5-C6 49°; C4-C5-C6-O7 -19°; C5-C6-O8-H16 178°, 0.018
- 3: O1-C2-Si3-C4 1°; C2-Si3-C4-C5 -63°; Si3-C4-C5-C6 -179°; C4-C5-C6-O7 0°; C5-C6-O8-H16 180°, 0.067
- 4: O1-C2-Si3-C4 -1°; C2-Si3-C4-C5 66°; Si3-C4-C5-C6 71°; C4-C5-C6-O7 5°; C5-C6-O8-H16 -179°, 0.068

**O=C[SiH2]Cc1ccccc1**

- 1: O1-C2-Si3-C4 21°; C2-Si3-C4-C5 72°; Si3-C4-C5-C6 -89°, 0.000
- 2: O1-C2-Si3-C4 17°; C2-Si3-C4-C5 74°; Si3-C4-C5-C6 93°, 0.001
- 3: O1-C2-Si3-C4 0°; C2-Si3-C4-C5 -180°; Si3-C4-C5-C6 -89°, 0.025